Enthalpies of homolysis (computed, gas phase, 298.15 K, machine-learned potential, ±0.5 kcal/mol)

CN(C)COC(=O)CS:

bond  radicals formed           enthalpy of homolysis (kcal/mol)
C-S   [CH2]C(=O)OCN(C)C + [SH]  69.0
C-N   [CH3] + C[N]COC(=O)CS     81.7
C-C   CN(C)CO[C]=O + [CH2]S     83.2
C-N   C[N]C + [CH2]OC(=O)CS     83.8
C-H   CN(C)COC(=O)[CH]S + [H]   84.0
C-O   [CH2]N(C)C + [O]C(=O)CS   85.5
S-H   CN(C)COC(=O)C[S] + [H]    86.8
C-H   [CH2]N(C)COC(=O)CS + [H]  93.9
C-H   CN(C)[CH]OC(=O)CS + [H]   96.1
C-O   CN(C)C[O] + O=[C]CS       98.9

CN(C)COC(=O)CS(C)(=O)=O:

bond  radicals formed                    enthalpy of homolysis (kcal/mol)
C-S   [CH2]C(=O)OCN(C)C + C[S](=O)=O     67.4
C-S   CN(C)COC(=O)C[S](=O)=O + [CH3]     74.2
C-N   [CH3] + C[N]COC(=O)CS(C)(=O)=O     83.2
C-N   C[N]C + [CH2]OC(=O)CS(C)(=O)=O     86.1
C-O   [CH2]N(C)C + CS(=O)(=O)CC([O])=O   90.2
C-C   CN(C)CO[C]=O + [CH2]S(C)(=O)=O     93.5
C-H   [CH2]N(C)COC(=O)CS(C)(=O)=O + [H]  94.1
C-H   CN(C)[CH]OC(=O)CS(C)(=O)=O + [H]   97.8
C-H   CN(C)COC(=O)[CH]S(C)(=O)=O + [H]   101.4
C-O   CN(C)C[O] + CS(=O)(=O)C[C]=O       103.3
C-H   [CH2]S(=O)(=O)CC(=O)OCN(C)C + [H]  104.6

CN(C)COC(=O)C[N+](=O)[O-]:

bond  radicals formed                      enthalpy of homolysis (kcal/mol)
C-N   [CH2]C(=O)OCN(C)C + O=[N+][O-]       52.9
C-N   [CH3] + C[N]COC(=O)C[N+](=O)[O-]     82.6
C-N   C[N]C + [CH2]OC(=O)C[N+](=O)[O-]     85.7
C-C   CN(C)CO[C]=O + [CH2][N+](=O)[O-]     87.2
C-O   [CH2]N(C)C + [O]C(=O)C[N+](=O)[O-]   90.2
C-H   [CH2]N(C)COC(=O)C[N+](=O)[O-] + [H]  95.0
C-H   CN(C)[CH]OC(=O)C[N+](=O)[O-] + [H]   96.7
C-H   CN(C)COC(=O)[CH][N+](=O)[O-] + [H]   99.1
C-O   CN(C)C[O] + O=[C]C[N+](=O)[O-]       101.2

COC(=O)CC(=O)OCC(=O)O:

bond  radicals formed                  enthalpy of homolysis (kcal/mol)
C-O   COC(=O)CC([O])=O + [CH2]C(=O)O   84.9
C-C   CO[C]=O + [CH2]C(=O)OCC(=O)O     88.3
C-C   [CH2]C(=O)OC + O=[C]OCC(=O)O     89.8
C-O   [CH3] + [O]C(=O)CC(=O)OCC(=O)O   89.9
C-C   [CH2]OC(=O)CC(=O)OC + O=[C]O     91.0
C-H   COC(=O)CC(=O)O[CH]C(=O)O + [H]   94.2
C-H   COC(=O)[CH]C(=O)OCC(=O)O + [H]   97.6
C-H   [CH2]OC(=O)CC(=O)OCC(=O)O + [H]  100.7
C-O   C[O] + O=[C]CC(=O)OCC(=O)O       101.3
C-O   COC(=O)C[C]=O + [O]CC(=O)O       101.9
C-O   COC(=O)CC(=O)OC[C]=O + [OH]      110.5
O-H   COC(=O)CC(=O)OCC([O])=O + [H]    112.2